## Calculated geometry (gas phase, Å, at the energy minimum)

32
C11H14N2O4S
C -1.275 1.044 -1.937
N -0.990 2.462 -2.045
H 0.313 3.849 -2.888
O -0.079 1.430 1.305
C 1.297 -2.456 2.840
C -0.243 0.245 -1.132
H -3.227 1.619 -1.159
H -0.888 2.860 -1.118
H -1.345 0.497 2.722
H 1.113 2.321 -2.499
S -1.130 -1.992 0.399
C 1.721 -1.679 1.816
H 0.792 0.471 -1.363
C -0.630 0.558 0.308
C 3.399 -2.686 2.665
N 2.414 -3.100 3.377
C -0.349 0.385 2.303
O 1.167 -0.838 0.941
C -0.243 -0.637 1.156
H 0.419 -1.822 -1.460
H -1.251 -1.538 -1.973
H 0.003 2.425 -3.873
H 0.427 0.332 3.060
O 3.060 -1.805 1.681
H 4.440 -2.940 2.742
C -0.502 -1.300 -1.220
C 0.178 2.771 -2.855
H -2.979 -0.143 -1.272
O -2.004 0.822 0.275
H -1.410 0.643 -2.943
H 0.303 -2.615 3.213
C -2.501 0.817 -1.068
SMILES: CN[C@@H]1CO[C@@]23OC[C@@]2(Oc2cnco2)SC[C@@H]13

32
C11H14N2O4S
H 2.162 -1.724 -0.639
H 1.483 -1.199 1.419
C 0.312 1.798 -1.956
O 0.683 3.102 -1.794
N 0.853 2.599 -3.961
H -1.289 -2.214 -1.000
C -0.211 2.226 1.121
C 1.004 3.500 -3.056
O -0.142 1.131 -0.899
H -0.682 3.025 0.559
H 0.832 -0.873 -1.469
C 0.132 0.232 1.266
H -2.912 -2.725 -0.508
C -0.356 -2.035 1.533
C 0.410 1.476 -3.264
S 2.311 0.664 -0.216
O -1.094 1.050 1.266
C 0.704 1.276 0.325
C -0.239 -1.245 2.890
H 1.353 4.510 -3.168
H -1.525 -3.752 -0.155
H 0.016 -3.053 1.648
H 0.385 -1.760 3.615
H -1.232 -1.074 3.301
O 0.394 0.056 2.636
H 0.173 2.536 2.090
C 0.610 -1.128 0.764
H 0.191 0.543 -3.746
C 1.388 -0.966 -0.545
N -1.731 -2.097 1.094
H -2.116 -1.159 1.065
C -1.865 -2.718 -0.215
SMILES: CN[C@@H]1CO[C@@]23OC[C@@]2(Oc2cnco2)SC[C@H]13

32
C11H14N2O4S
C 2.000 0.583 -0.568
C -0.459 -2.398 -3.333
H -1.735 5.081 1.449
C 0.643 -0.079 -0.552
H 2.811 -0.134 -0.461
H -1.899 -1.286 -0.882
C 0.236 -1.351 -1.270
C -1.696 4.007 1.444
N -2.466 3.182 0.822
O 1.443 -1.355 1.409
O -0.098 1.277 2.668
C 0.409 -0.504 0.867
H -0.605 -2.209 -4.394
C -1.982 1.926 1.178
H 1.007 -2.123 -1.131
H 0.984 -0.959 3.427
S 1.941 1.674 0.912
H 0.300 -3.181 -3.216
N -0.111 -1.151 -2.663
C -1.008 -1.716 -0.423
H 2.595 -0.360 2.879
H 0.677 -0.729 -3.138
H -0.117 0.679 -0.768
O -0.724 3.431 2.189
H -1.398 -2.776 -2.932
O -0.828 -1.111 0.885
C 1.561 -0.540 2.602
H -2.417 1.006 0.835
H -1.139 -2.787 -0.284
H 2.170 1.222 -1.431
C 0.829 0.579 1.881
C -0.926 2.099 2.001
SMILES: CN[C@@H]1CO[C@]23OC[C@@]2(Oc2cnco2)SC[C@@H]13

26
C8H15BrO2
H 1.065 0.895 -1.224
C 0.961 0.655 -0.167
C 0.197 -1.630 -0.980
C -2.215 -2.330 -1.235
Br 2.774 0.049 0.324
H 1.126 4.008 0.700
H 2.508 2.911 0.663
H 0.144 -1.239 -1.997
O -2.513 -1.312 -1.804
H 0.175 2.649 2.581
C 1.510 3.086 0.265
H 1.193 -2.051 -0.844
H -0.253 0.956 2.362
H 0.050 -0.875 1.031
C -0.013 -0.494 0.010
C 0.585 1.922 0.597
H -3.978 -2.943 -1.234
C 0.479 1.719 2.103
O -3.128 -3.269 -0.912
H 1.443 1.424 2.517
H -0.413 2.167 0.214
H -0.878 -3.096 0.212
C -0.829 -2.739 -0.818
H -0.568 -3.608 -1.425
H 1.595 3.228 -0.813
H -1.017 -0.081 -0.127
SMILES: CC(C)[C@@H](Br)CCCC(=O)O

22
C7H11NO3
N 1.615 1.154 0.191
C 1.477 -1.245 -2.131
H -2.880 2.476 1.068
C 0.643 0.324 0.230
O 0.061 -1.443 -1.988
H -0.633 1.974 -0.196
C 0.930 -1.874 -0.935
H 3.468 1.244 0.323
O -1.176 0.269 2.326
C 0.792 -1.160 0.387
O 2.857 0.504 0.309
C -2.957 1.399 1.219
H -3.510 1.196 2.130
H -3.485 0.989 0.358
C -0.719 0.919 0.071
H 1.942 -1.862 -2.889
H 1.666 -1.377 0.998
H -1.238 0.420 -0.753
C -1.577 0.803 1.316
H 1.008 -2.953 -0.857
H 1.799 -0.214 -2.084
H -0.084 -1.545 0.908
SMILES: CC(=O)C/C(C[C@@H]1CO1)=N/O

40
C12H19N5OS3
S -3.073 -2.965 0.109
C -0.873 -1.294 -3.183
H -0.269 -2.570 -0.371
C 2.529 2.198 1.092
H -3.543 0.656 0.671
N -1.499 2.155 -1.591
C -0.544 1.931 -0.724
H -4.468 -0.799 1.109
C -2.659 -1.168 -0.039
H 0.569 0.717 -2.014
H 1.946 2.117 2.010
O 2.039 -1.504 -1.257
N -2.556 2.780 -1.012
H -0.846 -2.105 1.893
H 2.604 -0.337 2.229
H 1.474 2.040 -1.332
S -2.541 -0.513 2.532
C -0.289 -1.489 -0.582
H -0.187 -0.441 1.992
H 2.067 2.957 0.462
C -0.628 -1.357 -2.004
H 3.528 2.549 1.347
N 1.266 0.415 -0.020
H -1.111 -1.213 -4.216
N -2.436 3.031 0.237
C -3.473 -0.386 0.976
S -0.958 2.496 0.820
H 1.448 -1.504 0.643
C 1.151 -1.002 -0.273
H 3.267 0.919 -0.469
H -2.896 -0.865 -1.055
N -1.282 -0.827 0.254
H 4.184 0.273 1.748
C 3.256 -0.154 1.373
C 2.617 0.837 0.413
H 1.634 -1.400 -2.125
H -2.661 -3.292 -1.122
C -1.031 -1.047 1.672
H 3.496 -1.101 0.895
C 0.746 1.264 -1.089
SMILES: C#C[C@@H]([C@@H](O)N(Cc1nnns1)C(C)C)N1CSC[C@@H]1S